Distorted molecules, computed positions (Å) and forces (kcal/mol/Å, ±0.2). Atoms in the order of the SMILES, hydrogens last

## CN(C)C/C(=N\O)C(F)F

Energy above the relaxed shape: 109.4 kcal/mol

atom x y z Fx Fy Fz
C1 -1.324 0.699 1.938 108.8 98.8 -9.2
N2 -0.268 0.498 0.875 -51.1 185.0 -43.9
C3 -0.759 1.510 -0.329 15.0 -172.5 -65.0
C4 -0.098 -0.775 0.428 -5.8 20.4 -151.4
C5 1.045 -0.865 -0.638 95.9 184.3 184.1
N6 2.346 -0.194 -0.549 -118.7 -48.5 0.6
O7 2.433 0.643 0.525 39.8 -13.9 -25.5
C8 0.912 -1.646 -1.660 57.4 -138.1 -282.1
F9 -0.051 -1.417 -2.744 -1.3 16.3 48.6
F10 0.692 -2.914 -1.343 -26.2 -38.4 27.5
H11 -2.188 0.275 1.651 -74.7 -32.6 -14.5
H12 -1.420 1.953 2.129 5.0 -90.1 -7.6
H13 -0.738 0.207 2.666 -16.7 -7.9 49.3
H14 -1.715 1.036 -0.869 37.2 18.3 34.5
H15 -0.028 1.450 -1.198 -10.5 4.2 31.1
H16 -0.964 2.458 -0.122 -11.9 86.0 41.1
H17 -0.975 -1.161 -0.097 -7.7 -9.2 0.9
H18 0.076 -1.279 1.230 32.7 -93.1 107.5
H19 1.550 0.797 0.832 -40.8 5.4 20.4
H20 1.823 -1.766 -2.427 -26.4 25.9 53.7

## CC(=O)N[C@H]1C=C1CC(=O)O

Energy above the relaxed shape: 28.5 kcal/mol

atom x y z Fx Fy Fz
C1 -2.015 -1.628 -1.647 -72.1 -16.9 -4.7
C2 -0.941 -0.806 -1.027 -129.9 63.9 -1.2
O3 0.153 -1.187 -1.035 127.9 -33.4 9.4
N4 -1.388 0.407 -0.509 86.2 -27.8 9.7
C5 -0.460 1.368 0.094 1.2 -42.0 17.2
C6 -0.576 1.707 1.516 -51.3 56.8 31.4
C7 0.365 0.879 1.406 5.0 -10.3 -86.9
C8 1.489 0.036 1.623 26.5 -65.7 44.4
C9 2.717 0.254 0.731 -14.9 25.7 -34.4
O10 3.745 0.704 1.126 12.2 -2.7 14.4
O11 2.528 0.071 -0.607 28.2 7.6 34.3
H12 -3.048 -1.047 -1.731 46.2 -30.8 12.4
H13 -2.143 -2.612 -1.026 3.1 42.3 -31.0
H14 -1.784 -1.855 -2.710 5.1 -2.9 20.2
H15 -2.316 0.610 -0.593 -59.4 13.8 -4.3
H16 -0.014 1.977 -0.670 10.0 11.0 5.3
H17 -1.119 2.347 2.213 2.7 -6.4 -7.5
H18 1.194 -1.087 1.477 6.8 44.5 8.3
H19 1.803 0.188 2.695 1.1 -11.0 -25.0
H20 1.700 -0.370 -0.722 -34.6 -15.7 -12.0